Conformers of CC(=O)C/C=C/C=C\c1ccc(C)cc1, calculated (gas phase, atoms numbered as in the SMILES, hydrogens last, machine-learned potential, ±0.004 eV):

{"conformer": "1", "shape": "C1-C2-C4-C5 85°; C2-C4-C5-C6 -110°; C5-C6-C7-C8 177°; C7-C8-C9-C10 141°", "relative_energy_ev": 0.000}
{"conformer": "2", "shape": "C1-C2-C4-C5 -85°; C2-C4-C5-C6 109°; C5-C6-C7-C8 -178°; C7-C8-C9-C10 41°", "relative_energy_ev": 0.001}
{"conformer": "3", "shape": "C1-C2-C4-C5 -84°; C2-C4-C5-C6 114°; C5-C6-C7-C8 176°; C7-C8-C9-C10 -41°", "relative_energy_ev": 0.002}
{"conformer": "4", "shape": "C1-C2-C4-C5 78°; C2-C4-C5-C6 -112°; C5-C6-C7-C8 -175°; C7-C8-C9-C10 -141°", "relative_energy_ev": 0.004}
{"conformer": "5", "shape": "C1-C2-C4-C5 -167°; C2-C4-C5-C6 126°; C5-C6-C7-C8 -178°; C7-C8-C9-C10 -140°", "relative_energy_ev": 0.012}